## Enthalpies of isomers (computed, gas phase, 298.15 K)

### C9H14O3 (±0.9 kJ/mol)

isomer,enthalpy above the lowest of these (kJ/mol)
CC(=O)[C@H]1C(=O)OC[C@@H]1C(C)C,0
CC(=O)[C@H]1C(=O)OC[C@H]1C(C)C,8

### C11H15NO (±2 kJ/mol)

isomer,enthalpy above the lowest of these (kJ/mol)
CC(C)[C@H]1O[C@@H]1c1ccc(N)cc1,0
CC(C)(C)[C@H]1O[C@@H]1c1ccncc1,21
OCC[C@H]1N[C@@H]1Cc1ccccc1,32
CC(C)[C@H]1N[C@@H]1Oc1ccccc1,46
Cc1ccc([C@H]2O[C@@H]2N(C)C)cc1,60
CN(C)[C@H]1O[C@@H]1Cc1ccccc1,71

### C7H13N (±0.8 kJ/mol)

isomer,enthalpy above the lowest of these (kJ/mol)
NCC/C=C\C1CC1,0
NCC/C=C/C1CC1,3

### C12H14F2 (±1 kJ/mol)

isomer,enthalpy above the lowest of these (kJ/mol)
Cc1ccc([C@H]2CC[C@@H]2C(F)F)cc1,0
Cc1ccc([C@H]2CC[C@H]2C(F)F)cc1,7

### C12H20O (±1 kJ/mol)

isomer,enthalpy above the lowest of these (kJ/mol)
C=CO[C@H](/C=C/C1CCC1)C(C)C,0
C=CO[C@H](/C=C\C1CCC1)C(C)C,4

### C4H11NO2S2 (±1.7 kJ/mol)

isomer,enthalpy above the lowest of these (kJ/mol)
CCS(=O)(=O)NCSC,0
CS(=O)(=O)C[C@H](S)CN,11
CS(=O)(=O)CSCCN,16

### C14H21NSi (±1.1 kJ/mol)

isomer,enthalpy above the lowest of these (kJ/mol)
C[Si](C)(C)/C=C(\c1ccc(N)cc1)C1CC1,0
C[Si](C)(C)/C=C(/c1ccc(N)cc1)C1CC1,8

### C4H8FN5 (±1.9 kJ/mol)

isomer,enthalpy above the lowest of these (kJ/mol)
C[C@H](N)Nc1n[nH]c(F)n1,0
CN(C)Cn1nnc(F)n1,162